Reaction energies (calculated, isolated molecules, 298.15 K, ±0.02 to 0.05 eV):

{"reaction": "CNC1C(O)C1C=O + [H][H] (hydrogen) = CNCC(C=O)CO", "type": "opening of the three-membered ring with hydrogen", "reaction_enthalpy_ev": -1.468, "gibbs_energy_of_reaction_ev": -1.114}
{"reaction": "CNC1C(O)C1C=O + O (water) = CNC1C(O)C1C(O)O", "type": "hydration of the carbonyl group", "reaction_enthalpy_ev": -0.245, "gibbs_energy_of_reaction_ev": 0.266}
{"reaction": "CNC1CC(C#CSC)c2[nH]ncc2C(OC(F)(F)F)C1 + ClCl (chlorine) = CNC1CC(C#CSC)c2[nH]nc(Cl)c2C(OC(F)(F)F)C1 + Cl (hydrogen chloride)", "type": "chlorination of the aromatic ring", "reaction_enthalpy_ev": -1.213, "gibbs_energy_of_reaction_ev": -1.199}
{"reaction": "CNC1CC(C#CSC)c2[nH]ncc2C(OC(F)(F)F)C1 + C (methane) = C#CSC (methylthioacetylene) + CNC1CC(C)c2[nH]ncc2C(OC(F)(F)F)C1", "type": "exchange of groups with methane", "reaction_enthalpy_ev": 0.381, "gibbs_energy_of_reaction_ev": 0.281}
{"reaction": "CNC1CC(C)(OC(=O)C2CCCC2)Cc2cncnc21 + ClCl (chlorine) = CNC1CC(C)(OC(=O)C2CCCC2)C(Cl)c2cncnc21 + Cl (hydrogen chloride)", "type": "chlorination of a saturated carbon", "reaction_enthalpy_ev": -1.183, "gibbs_energy_of_reaction_ev": -1.146}
{"reaction": "CNC1CC(C)(OC(=O)C2CCCC2)Cc2cncnc21 + C (methane) = CC1CCCC1 (methylcyclopentane) + CNC1CC(C)(OC=O)Cc2cncnc21", "type": "exchange of groups with methane", "reaction_enthalpy_ev": 0.498, "gibbs_energy_of_reaction_ev": 0.358}
{"reaction": "CNC1CC(N)(N)CO1 + ClCl (chlorine) = NC1(N)COC(NCCl)C1 + Cl (hydrogen chloride)", "type": "chlorination of a saturated carbon", "reaction_enthalpy_ev": -1.452, "gibbs_energy_of_reaction_ev": -1.412}
{"reaction": "CNC1CC(N)(N)CO1 + ClCl (chlorine) = CNC1CC(N)(N)C(Cl)O1 + Cl (hydrogen chloride)", "type": "chlorination of a saturated carbon", "reaction_enthalpy_ev": -1.639, "gibbs_energy_of_reaction_ev": -1.604}
{"reaction": "CNC1CC(N)C1 + [H][H] (hydrogen) = CNC(C)CCN", "type": "opening of the four-membered ring with hydrogen", "reaction_enthalpy_ev": -1.323, "gibbs_energy_of_reaction_ev": -1.015}
{"reaction": "CNC1CC(N)C1 + ClCl (chlorine) = CNC1(Cl)CC(N)C1 + Cl (hydrogen chloride)", "type": "chlorination of a saturated carbon", "reaction_enthalpy_ev": -1.623, "gibbs_energy_of_reaction_ev": -1.584}
{"reaction": "CNC1CC(OC)C1 + ClCl (chlorine) = CNC1CC(Cl)(OC)C1 + Cl (hydrogen chloride)", "type": "chlorination of a saturated carbon", "reaction_enthalpy_ev": -1.521, "gibbs_energy_of_reaction_ev": -1.485}
{"reaction": "CNC1CC(OC)C1 + [H][H] (hydrogen) = CNC(C)CCOC", "type": "opening of the four-membered ring with hydrogen", "reaction_enthalpy_ev": -1.325, "gibbs_energy_of_reaction_ev": -1.016}
{"reaction": "CNC1CC([N+](=O)[O-])C1 + [H][H] (hydrogen) = CNC(C)CC[N+](=O)[O-]", "type": "opening of the four-membered ring with hydrogen", "reaction_enthalpy_ev": -1.387, "gibbs_energy_of_reaction_ev": -1.062}
{"reaction": "CNC1CC([N+](=O)[O-])C1 + ClCl (chlorine) = CNC1CC([N+](=O)[O-])C1Cl + Cl (hydrogen chloride)", "type": "chlorination of a saturated carbon", "reaction_enthalpy_ev": -1.307, "gibbs_energy_of_reaction_ev": -1.284}
{"reaction": "CNC1CC1NC(C)=O + [H][H] (hydrogen) = CNCCCNC(C)=O", "type": "opening of the three-membered ring with hydrogen", "reaction_enthalpy_ev": -1.545, "gibbs_energy_of_reaction_ev": -1.189}
{"reaction": "CNC1CC1NC(C)=O + [H][H] (hydrogen) = CNCC(C)NC(C)=O", "type": "opening of the three-membered ring with hydrogen", "reaction_enthalpy_ev": -1.643, "gibbs_energy_of_reaction_ev": -1.288}